# Conformers, calculated (gas phase, atoms numbered as in the SMILES, hydrogens last, machine-learned potential, ±0.1 kcal/mol)

## Fc1cccc(C2CC2)n1

conformer: shape, relative energy (kcal/mol)
- 1: C5-C6-C7-C8 35°, 0.00
- 2: C5-C6-C7-C8 64°, 1.97

## Fc1cccc(Cc2ccccc2)n1

- 1: C5-C6-C7-C8 -96°; C6-C7-C8-C9 -83°, 0.00
- 2: C5-C6-C7-C8 -76°; C6-C7-C8-C9 111°, 0.05

## N#Cc1cccc(CO)n1

- 1: C6-C7-C8-O9 179°; C7-C8-O9-H16 1°; hydrogen bond O9-H···N10 2.01 Å, 0.00
- 2: C6-C7-C8-O9 0°; C7-C8-O9-H16 -178°, 0.90